## Conformers (computed, gas phase, atoms numbered as in the SMILES, hydrogens last, machine-learned potential, ±0.1 kcal/mol)

### C=CC/C(=C/C1CC1)C1CC1

conformer: shape | ΔE (kcal/mol)
1: C1-C2-C3-C4 116°; C2-C3-C4-C5 113°; C4-C5-C6-C7 153°; C3-C4-C9-C10 -134° | 0.00
2: C1-C2-C3-C4 -118°; C2-C3-C4-C5 12°; C4-C5-C6-C7 154°; C3-C4-C9-C10 -134° | 0.47
3: C1-C2-C3-C4 14°; C2-C3-C4-C5 -105°; C4-C5-C6-C7 -154°; C3-C4-C9-C10 64° | 0.56
4: C1-C2-C3-C4 -118°; C2-C3-C4-C5 120°; C4-C5-C6-C7 151°; C3-C4-C9-C10 -130° | 0.64
5: C1-C2-C3-C4 -115°; C2-C3-C4-C5 -116°; C4-C5-C6-C7 -47°; C3-C4-C9-C10 138° | 1.88

### C=CC/C(=C/[C@H]1CO1)C1CC1

1: C1-C2-C3-C4 115°; C2-C3-C4-C5 111°; C4-C5-C6-C7 159°; C3-C4-C9-C10 -135° | 0.00
2: C1-C2-C3-C4 -117°; C2-C3-C4-C5 -114°; C4-C5-C6-C7 144°; C3-C4-C9-C10 66° | 0.18
3: C1-C2-C3-C4 16°; C2-C3-C4-C5 -106°; C4-C5-C6-C7 142°; C3-C4-C9-C10 65° | 0.84
4: C1-C2-C3-C4 113°; C2-C3-C4-C5 -117°; C4-C5-C6-C7 167°; C3-C4-C9-C10 -73° | 1.76

### C=CC/C(=C/CC#N)C1CC1

1: C1-C2-C3-C4 -115°; C2-C3-C4-C5 -114°; C4-C5-C6-C7 110°; C3-C4-C9-C10 63° | 0.00
2: C1-C2-C3-C4 -116°; C2-C3-C4-C5 -113°; C4-C5-C6-C7 -125°; C3-C4-C9-C10 59° | 0.44
3: C1-C2-C3-C4 118°; C2-C3-C4-C5 -121°; C4-C5-C6-C7 109°; C3-C4-C9-C10 59° | 0.52
4: C1-C2-C3-C4 -15°; C2-C3-C4-C5 107°; C4-C5-C6-C7 -110°; C3-C4-C9-C10 -132° | 0.63
5: C1-C2-C3-C4 -118°; C2-C3-C4-C5 12°; C4-C5-C6-C7 126°; C3-C4-C9-C10 -59° | 0.79

### C=CC/C(=C\CC#N)C1CC1

1: C1-C2-C3-C4 9°; C2-C3-C4-C5 -90°; C4-C5-C6-C7 -120°; C3-C4-C9-C10 157° | 0.00
2: C1-C2-C3-C4 9°; C2-C3-C4-C5 -78°; C4-C5-C6-C7 123°; C3-C4-C9-C10 -81° | 0.01
3: C1-C2-C3-C4 115°; C2-C3-C4-C5 105°; C4-C5-C6-C7 123°; C3-C4-C9-C10 -155° | 0.34
4: C1-C2-C3-C4 -118°; C2-C3-C4-C5 -84°; C4-C5-C6-C7 110°; C3-C4-C9-C10 -81° | 0.58
5: C1-C2-C3-C4 -126°; C2-C3-C4-C5 86°; C4-C5-C6-C7 107°; C3-C4-C9-C10 -157° | 0.61

### C=CC/C(=C/OC)C1CC1

1: C1-C2-C3-C4 -8°; C2-C3-C4-C5 97°; C4-C5-O6-C7 -173°; C3-C4-C8-C9 -52° | 0.00
2: C1-C2-C3-C4 -116°; C2-C3-C4-C5 -114°; C4-C5-O6-C7 167°; C3-C4-C8-C9 138° | 0.51
3: C1-C2-C3-C4 -119°; C2-C3-C4-C5 -117°; C4-C5-O6-C7 -159°; C3-C4-C8-C9 143° | 0.72
4: C1-C2-C3-C4 9°; C2-C3-C4-C5 -113°; C4-C5-O6-C7 -161°; C3-C4-C8-C9 142° | 0.77

### C=CC/C(=C\OC)C1CC1

1: C1-C2-C3-C4 114°; C2-C3-C4-C5 102°; C4-C5-O6-C7 164°; C3-C4-C8-C9 -81° | 0.00
2: C1-C2-C3-C4 -116°; C2-C3-C4-C5 -109°; C4-C5-O6-C7 -168°; C3-C4-C8-C9 151° | 0.02
3: C1-C2-C3-C4 12°; C2-C3-C4-C5 -101°; C4-C5-O6-C7 -163°; C3-C4-C8-C9 151° | 0.42
4: C1-C2-C3-C4 -118°; C2-C3-C4-C5 -97°; C4-C5-O6-C7 -175°; C3-C4-C8-C9 -83° | 0.47
5: C1-C2-C3-C4 12°; C2-C3-C4-C5 -86°; C4-C5-O6-C7 168°; C3-C4-C8-C9 -78° | 1.12